Bond dissociation enthalpies, calculated (gas phase, 298.15 K, ±2 kJ/mol):

**C#Cc1ncsn1**

bond  radicals formed                    bond dissociation enthalpy (kJ/mol)
C-C   [C]#C + [c]1ncsn1                  576
C-H   [C]#Cc1ncsn1 + hydrogen atom, [H]  562
C-H   C#Cc1n[c]sn1 + hydrogen atom, [H]  472

**CC(C)(C)CCCCC(C)(C)C**

bond  radicals formed                                  bond dissociation enthalpy (kJ/mol)
C-C   methyl radical, [CH3] + C[C](C)CCCCC(C)(C)C      363
C-C   tert-butyl radical, C[C](C)C + [CH2]CCCC(C)(C)C  359
C-C   [CH2]C(C)(C)C + [CH2]CCC(C)(C)C                  372
C-C   [CH2]CC(C)(C)C + [CH2]CC(C)(C)C                  367
C-H   [CH2]C(C)(C)CCCCC(C)(C)C + hydrogen atom, [H]    427
C-H   CC(C)(C)[CH]CCCC(C)(C)C + hydrogen atom, [H]     415
C-H   CC(C)(C)C[CH]CCC(C)(C)C + hydrogen atom, [H]     412

**OCCCC(O)C(O)OC(F)(F)F**

bond  radicals formed                                    bond dissociation enthalpy (kJ/mol)
C-O   hydroxyl radical, [OH] + [CH2]CCC(O)C(O)OC(F)(F)F  395
C-C   [CH2]O + [CH2]CC(O)C(O)OC(F)(F)F                   363
C-C   [CH2]CO + [CH2]C(O)C(O)OC(F)(F)F                   380
C-C   [CH2]CCO + O[CH]C(O)OC(F)(F)F                      373
C-O   OCCC[CH]C(O)OC(F)(F)F + hydroxyl radical, [OH]     411
C-C   O[CH]CCCO + O[CH]OC(F)(F)F                         374
C-O   OCCCC(O)[CH]OC(F)(F)F + hydroxyl radical, [OH]     433
C-O   O[CH]C(O)CCCO + [O]C(F)(F)F                        416
C-O   [O]C(O)C(O)CCCO + F[C](F)F                         434
C-F   OCCCC(O)C(O)O[C](F)F + fluorine atom, [F]          536
O-H   [O]CCCC(O)C(O)OC(F)(F)F + hydrogen atom, [H]       441
C-H   O[CH]CCC(O)C(O)OC(F)(F)F + hydrogen atom, [H]      397
C-H   OC[CH]CC(O)C(O)OC(F)(F)F + hydrogen atom, [H]      412
C-H   OCC[CH]C(O)C(O)OC(F)(F)F + hydrogen atom, [H]      407
C-H   OCCC[C](O)C(O)OC(F)(F)F + hydrogen atom, [H]       404
O-H   [O]C(CCCO)C(O)OC(F)(F)F + hydrogen atom, [H]       451
C-H   OCCCC(O)[C](O)OC(F)(F)F + hydrogen atom, [H]       408
O-H   [O]C(OC(F)(F)F)C(O)CCCO + hydrogen atom, [H]       448

**O=C(O)c1noc(O)n1**

bond  radicals formed                           bond dissociation enthalpy (kJ/mol)
C-O   O=[C]c1noc(O)n1 + hydroxyl radical, [OH]  457
C-C   O=[C]O + Oc1n[c]no1                       441
C-O   O=C(O)c1n[c]on1 + hydroxyl radical, [OH]  519
O-H   [O]C(=O)c1noc(O)n1 + hydrogen atom, [H]   465
O-H   [O]c1nc(C(=O)O)no1 + hydrogen atom, [H]   383

**CC(=O)c1cccc(C=CC=O)c1**

bond  radicals formed                                  bond dissociation enthalpy (kJ/mol)
C-C   methyl radical, [CH3] + O=[C]c1cccc(C=CC=O)c1    358
C-C   acetyl radical, C[C]=O + O=CC=Cc1c[c]ccc1        409
C-C   CC(=O)c1c[c]ccc1 + [CH]=CC=O                     496
C-C   [CH]=Cc1cccc(C(C)=O)c1 + formyl radical, [CH]=O  415
C-H   [CH2]C(=O)c1cccc(C=CC=O)c1 + hydrogen atom, [H]  404
C-H   CC(=O)c1[c]ccc(C=CC=O)c1 + hydrogen atom, [H]    470
C-H   CC(=O)c1c[c]cc(C=CC=O)c1 + hydrogen atom, [H]    473
C-H   CC(=O)c1cc[c]c(C=CC=O)c1 + hydrogen atom, [H]    472
C-H   CC(=O)c1cccc([C]=CC=O)c1 + hydrogen atom, [H]    440
C-H   CC(=O)c1cccc(C=[C]C=O)c1 + hydrogen atom, [H]    471
C-H   CC(=O)c1cccc(C=C[C]=O)c1 + hydrogen atom, [H]    379
C-H   CC(=O)c1[c]c(C=CC=O)ccc1 + hydrogen atom, [H]    468

**CC(=O)OCC(=O)C=CCCN**

bond  radicals formed                                bond dissociation enthalpy (kJ/mol)
C-C   methyl radical, [CH3] + NCCC=CC(=O)CO[C]=O     402
C-O   acetyl radical, C[C]=O + NCCC=CC(=O)C[O]       417
C-O   CC([O])=O + [CH2]C(=O)C=CCCN                   343
C-C   [CH2]OC(C)=O + NCCC=C[C]=O                     341
C-C   CC(=O)OC[C]=O + [CH]=CCCN                      409
C-C   [CH]=CC(=O)COC(C)=O + [CH2]CN                  428
C-C   [CH2]C=CC(=O)COC(C)=O + [CH2]N                 278
C-N   [CH2]CC=CC(=O)COC(C)=O + amino radical, [NH2]  364
C-H   [CH2]C(=O)OCC(=O)C=CCCN + hydrogen atom, [H]   413
C-H   CC(=O)O[CH]C(=O)C=CCCN + hydrogen atom, [H]    381
C-H   CC(=O)OCC(=O)[C]=CCCN + hydrogen atom, [H]     457
C-H   CC(=O)OCC(=O)C=[C]CCN + hydrogen atom, [H]     449
C-H   CC(=O)OCC(=O)C=C[CH]CN + hydrogen atom, [H]    356
C-H   CC(=O)OCC(=O)C=CC[CH]N + hydrogen atom, [H]    385
N-H   CC(=O)OCC(=O)C=CCC[NH] + hydrogen atom, [H]    418

**C=CC1C=CC(S)C=C1**

bond  radicals formed                            bond dissociation enthalpy (kJ/mol)
C-C   vinyl radical, [CH]=C + SC1C=C[CH]C=C1     312
C-S   C=CC1C=C[CH]C=C1 + sulfanyl radical, [SH]  216
C-H   [CH]=CC1C=CC(S)C=C1 + hydrogen atom, [H]   465
C-H   C=[C]C1C=CC(S)C=C1 + hydrogen atom, [H]    455
C-H   C=C[C]1C=CC(S)C=C1 + hydrogen atom, [H]    279
C-H   C=CC1[C]=CC(S)C=C1 + hydrogen atom, [H]    462
C-H   C=CC1C=[C]C(S)C=C1 + hydrogen atom, [H]    465
C-H   C=CC1C=C[C](S)C=C1 + hydrogen atom, [H]    311
S-H   C=CC1C=CC([S])C=C1 + hydrogen atom, [H]    369

**CC(=O)Nc1cccc2ccc([N+](=O)[O-])cc12**

bond  radicals formed                                               bond dissociation enthalpy (kJ/mol)
C-C   methyl radical, [CH3] + O=[C]Nc1cccc2ccc([N+](=O)[O-])cc12    371
C-N   acetyl radical, C[C]=O + [NH]c1cccc2ccc([N+](=O)[O-])cc12     330
C-N   CC([NH])=O + O=[N+]([O-])c1ccc2ccc[c]c2c1                     457
C-H   [CH2]C(=O)Nc1cccc2ccc([N+](=O)[O-])cc12 + hydrogen atom, [H]  409
N-H   CC(=O)[N]c1cccc2ccc([N+](=O)[O-])cc12 + hydrogen atom, [H]    387
C-H   CC(=O)Nc1[c]ccc2ccc([N+](=O)[O-])cc12 + hydrogen atom, [H]    473
C-H   CC(=O)Nc1c[c]cc2ccc([N+](=O)[O-])cc12 + hydrogen atom, [H]    472
C-H   CC(=O)Nc1cc[c]c2ccc([N+](=O)[O-])cc12 + hydrogen atom, [H]    478
C-H   CC(=O)Nc1cccc2[c]cc([N+](=O)[O-])cc12 + hydrogen atom, [H]    476
C-H   CC(=O)Nc1cccc2c[c]c([N+](=O)[O-])cc12 + hydrogen atom, [H]    485
C-H   CC(=O)Nc1cccc2ccc([N+](=O)[O-])[c]c12 + hydrogen atom, [H]    471
C-N   CC(=O)Nc1cccc2cc[c]cc12 + O=[N+][O-]                          311